# Geometry (calculated, isolated molecules, Å, at the energy minimum)

20
C7H10O3
H -2.07 -0.70 1.61
C -1.48 -0.05 0.97
H 2.44 2.44 0.60
O 1.61 2.11 0.22
C 0.80 -1.16 -1.41
C 1.82 0.81 -0.07
H -1.34 -1.61 -1.22
C -1.65 1.39 1.12
H 1.73 -1.64 -1.11
H -0.84 2.05 0.83
H -2.33 1.77 1.87
H 0.75 -1.09 -2.49
O -2.28 0.69 0.04
O 2.88 0.27 0.15
C -0.41 -1.77 -0.67
H 0.39 -1.03 1.22
H -0.04 0.86 -1.13
H -0.35 -2.80 -0.35
C 0.60 0.14 -0.61
C -0.24 -0.67 0.41
SMILES: O=C(O)[C@H]1CC[C@@H]1[C@H]1CO1

20
C7H10O3
C 0.11 0.31 0.51
C -0.62 -1.68 0.12
H -0.87 3.69 0.61
H -1.80 2.22 1.19
H 0.99 2.20 -0.17
O 2.71 -0.91 -0.13
H -1.45 -0.55 1.90
H -0.06 -0.41 -1.56
H -1.29 -2.27 -0.50
O -1.03 2.09 -0.78
H -2.03 -0.03 0.30
H 0.86 0.18 1.29
H 2.77 -2.37 -1.87
O 1.85 -2.08 -1.83
C 1.76 -1.21 -0.80
C 0.04 1.74 0.10
C -1.03 2.62 0.55
C -1.19 -0.45 0.85
H -0.08 -2.34 0.81
C 0.36 -0.73 -0.60
SMILES: O=C(O)[C@H]1CC[C@@H]1[C@@H]1CO1

22
C7H12O3
H 0.01 -2.01 1.30
C -0.69 -0.33 0.09
O 2.50 -1.46 -0.07
H 0.01 3.26 -0.82
C 0.40 -0.70 -0.97
H 1.57 1.34 -0.62
H -1.77 2.25 0.34
C -0.72 2.14 0.63
C -0.09 -2.16 -0.88
H -1.67 -2.26 0.76
O 2.29 0.71 -0.43
H -1.16 0.56 1.97
C -0.47 0.73 1.14
H -0.86 -2.36 -1.62
C 1.82 -0.55 -0.45
H -1.61 -0.11 -0.46
H 0.68 -2.92 -0.91
H -0.48 2.88 1.39
H 0.32 -0.19 -1.92
O 0.10 2.35 -0.53
C -0.71 -1.82 0.50
H 0.54 0.66 1.56
SMILES: O=C(O)[C@H]1CC[C@H]1CCO

22
C7H12O3
C -1.62 1.23 0.39
H 0.02 -2.03 -2.69
C -0.76 1.11 1.67
C -0.50 0.49 -0.38
C 1.49 -0.12 1.18
H -1.66 -1.17 -1.09
H -1.26 0.02 -2.33
H -2.51 0.61 0.46
H -1.89 2.23 0.06
H -0.12 1.98 1.80
O 1.39 -0.59 -2.39
H -0.43 -1.00 1.23
H 0.22 1.21 -0.77
C 0.32 -1.36 -1.89
H -1.25 0.88 2.61
H 0.65 -1.98 -1.05
C -0.87 -0.51 -1.46
C 0.01 -0.04 0.97
O 2.33 -0.00 0.32
O 1.81 -0.34 2.47
H 2.77 -0.37 2.51
H 1.87 -0.24 -1.63
SMILES: O=C(O)[C@H]1CC[C@@H]1CCO

28
C12H14O2
H -0.79 1.38 0.21
C 3.45 0.06 1.16
H 5.03 0.77 -0.12
C -3.14 0.25 0.13
H -0.91 -0.07 -1.89
H -0.52 0.63 1.78
H -2.74 -1.64 1.00
H -0.34 -1.59 0.69
C 3.09 1.36 -0.83
C 2.08 0.02 1.38
H -2.95 -1.45 -1.94
H -0.00 -1.58 -1.75
C -2.37 -1.03 0.18
C -0.83 -0.76 0.18
H 1.69 -0.49 2.25
O -3.36 0.90 -0.86
C -0.82 -1.00 -1.34
H -2.11 -2.77 -1.11
H 3.48 1.89 -1.69
H 4.13 -0.42 1.85
C 3.96 0.73 0.05
H -3.97 1.51 1.23
C 1.72 1.32 -0.61
H 1.04 1.81 -1.29
C -0.29 0.55 0.72
C 1.20 0.65 0.50
C -2.20 -1.69 -1.20
O -3.53 0.65 1.36
SMILES: O=C(O)[C@H]1CC[C@H]1Cc1ccccc1

19
C6H7F3O3
O 0.96 0.46 -2.67
O -0.11 -1.39 -1.99
H 1.15 -0.13 -3.41
C -0.26 -0.20 0.74
F 1.57 -2.11 1.65
O 0.81 -0.02 1.67
H -1.26 1.50 1.62
C -0.18 0.56 -0.60
F 2.80 -0.48 2.34
H -2.29 0.06 -0.90
C 0.22 -0.24 -1.80
H -0.45 -1.26 0.57
F 2.37 -0.70 0.24
C 1.87 -0.82 1.48
H -2.31 0.06 1.63
H 0.40 1.46 -0.50
C -1.70 0.84 -0.42
C -1.52 0.58 1.09
H -2.06 1.82 -0.73
SMILES: O=C(O)[C@H]1CC[C@@H]1OC(F)(F)F